Calculated geometry of O=C(CO)Nc1cccc(C2CC2)c1, C11H13NO2 (isolated molecules, Å, at the energy minimum)

Rotational constants (GHz): 1.093, 0.404, 0.302

27
O=C(CO)Nc1cccc(C2CC2)c1 C11H13NO2
O -0.35 -0.64 -2.41
C -1.50 -0.67 -2.02
C -2.62 -1.04 -2.99
O -2.08 -1.33 -4.25
N -1.92 -0.38 -0.77
C -1.16 -0.01 0.36
C -1.86 0.21 1.55
C -1.17 0.57 2.69
C 0.22 0.70 2.67
C 0.92 0.48 1.48
C 2.40 0.62 1.47
C 3.11 1.17 0.26
C 3.25 -0.28 0.61
C 0.23 0.12 0.33
H -3.32 -0.21 -3.06
H -3.15 -1.91 -2.60
H -1.13 -1.19 -4.15
H -2.91 -0.45 -0.61
H -2.94 0.11 1.57
H -1.71 0.74 3.61
H 0.75 0.98 3.56
H 2.82 0.88 2.43
H 3.95 1.82 0.43
H 2.49 1.42 -0.59
H 4.19 -0.62 1.02
H 2.73 -1.00 -0.01
H 0.74 -0.07 -0.60